Distorted molecules: calculated positions (Å) and forces (kcal/mol/Å, ±0.2); atoms in the order of the SMILES, hydrogens last

[N-]=[N+]=CCCCCBr:

Energy above the relaxed shape: 35.9 kcal/mol

atom,x (Å),y (Å),z (Å),Fx (kcal/mol/Å),Fy (kcal/mol/Å),Fz (kcal/mol/Å)
N1,-2.328,-1.850,-1.660,32.6,158.8,168.5
N2,-2.145,-0.919,-0.670,-30.3,-142.4,-154.4
C3,-1.894,-0.046,0.253,-2.2,-24.2,-14.6
C4,-0.697,-0.238,1.145,4.4,3.5,0.3
C5,0.500,-0.865,0.435,-0.4,-1.9,-1.5
C6,0.982,-0.092,-0.789,0.1,0.5,-0.5
C7,1.257,1.376,-0.546,0.6,-0.8,0.3
Br8,2.622,1.651,0.823,-0.2,0.2,0.1
H9,-2.655,0.702,0.401,-0.9,3.7,1.2
H10,-0.952,-0.851,2.013,-2.8,0.3,-1.2
H11,-0.421,0.741,1.538,-0.1,0.5,0.6
H12,0.250,-1.882,0.123,-0.3,1.0,0.2
H13,1.315,-0.953,1.153,0.0,0.5,0.7
H14,0.228,-0.138,-1.580,0.0,-0.7,0.2
H15,1.883,-0.567,-1.181,-0.5,0.2,0.3
H16,1.642,1.866,-1.433,-0.1,0.2,-0.2
H17,0.381,1.909,-0.190,0.0,0.6,-0.1

Bond to hydrogen, length, relaxed length, force on H away from its neighbour:
C3–H9 1.077 1.077 3.4
C4–H10 1.093 1.093 -0.5
C4–H11 1.090 1.090 0.6
C5–H12 1.093 1.093 -0.9
C5–H13 1.090 1.090 0.4
C6–H14 1.094 1.094 -0.1
C6–H15 1.091 1.091 -0.6
C7–H16 1.084 1.084 0.2
C7–H17 1.085 1.085 0.3

COCC/C(=N/C[S@](C)=O)OC:

Energy above the relaxed shape: 28.1 kcal/mol

atom,x (Å),y (Å),z (Å),Fx (kcal/mol/Å),Fy (kcal/mol/Å),Fz (kcal/mol/Å)
C1,1.899,-3.527,0.966,-47.5,0.2,-24.1
O2,0.552,-2.931,0.139,110.8,-112.0,80.7
C3,0.890,-1.643,0.046,-28.4,63.4,-27.8
C4,-0.368,-1.207,-0.669,-2.9,40.3,-9.2
C5,-0.387,0.259,-0.974,-4.1,-1.0,-1.8
N6,0.568,1.016,-0.599,0.3,0.0,0.2
C7,0.372,2.424,-0.787,0.5,0.2,-0.3
S8,-0.622,3.069,0.619,0.3,0.4,-0.3
C9,0.585,2.709,1.899,0.7,0.2,-0.3
O10,-1.739,2.113,0.834,-0.5,-0.1,0.3
O11,-1.400,0.731,-1.734,-1.9,3.0,-1.3
C12,-2.692,0.153,-1.554,1.1,0.7,-0.2
H13,2.011,-3.038,1.939,-12.5,4.7,-8.6
H14,2.816,-3.372,0.391,-12.6,5.2,-7.4
H15,1.746,-4.592,1.116,-6.7,1.9,-4.0
H16,1.776,-1.423,-0.558,1.7,-3.3,-0.5
H17,0.997,-1.104,0.993,0.0,-3.0,2.7
H18,-0.478,-1.770,-1.597,1.6,0.0,0.4
H19,-1.229,-1.455,-0.047,1.4,0.2,1.0
H20,-0.190,2.698,-1.679,0.0,0.1,0.1
H21,1.321,2.959,-0.761,-0.5,0.0,0.0
H22,0.109,2.951,2.846,-0.2,0.0,0.2
H23,0.839,1.653,1.849,-0.2,-0.1,0.0
H24,1.464,3.334,1.750,-0.4,-0.2,0.1
H25,-3.011,0.289,-0.523,-0.1,-0.2,-0.1
H26,-3.352,0.703,-2.216,0.0,-0.2,0.1
H27,-2.700,-0.901,-1.828,0.0,-0.3,0.1

Bond to hydrogen, length, relaxed length, force on H away from its neighbour:
C1–H13 1.095 1.095 -6.8
C1–H14 1.093 1.093 -5.9
C1–H15 1.086 1.086 -1.5
C3–H16 1.095 1.095 1.0
C3–H17 1.095 1.095 0.9
C4–H18 1.091 1.091 -0.5
C4–H19 1.091 1.091 -0.6
C7–H20 1.089 1.089 -0.1
C7–H21 1.090 1.090 -0.4
C9–H22 1.087 1.087 0.3
C9–H23 1.087 1.087 0.1
C9–H24 1.089 1.089 -0.5
C12–H25 1.088 1.088 -0.1
C12–H26 1.085 1.085 -0.2
C12–H27 1.089 1.089 0.3